**Enthalpies of isomers of C6H12OSSi (computed, isolated molecules, 298.15 K, ±0.19 kcal/mol)**

| isomer | enthalpy above the lowest of these (kcal/mol) |
| --- | --- |
| C[S@](=O)/C=C/[C@@H]1C[C@H]1[SiH3] | 0.0 |
| C[S@](=O)/C=C/[C@H]1C[C@@H]1[SiH3] | 0.0 |
| C[S@](=O)/C=C/[C@H]1C[C@H]1[SiH3] | 1.3 |
| C[S@](=O)/C=C\[C@H]1C[C@@H]1[SiH3] | 2.6 |